Computed acidities of CC(=CC(=O)O)c1ccncc1 (gas phase, 298.15 K, from a machine-learned potential, ±0.5 kcal/mol)

| ion formed | atom | deprotonation enthalpy (kcal/mol) |
| --- | --- | --- |
| CC(=CC(=O)[O-])c1ccncc1 | O | 337.3 |